**Isomers of C4H6F3NO, calculated (isolated molecules, 298.15 K, from a machine-learned potential, ±0.4 kcal/mol)**

| isomer | ΔH relative to the lowest isomer listed (kcal/mol) |
| --- | --- |
| NC(=O)CCC(F)(F)F | 0.0 |
| C/N=C(\O)CC(F)(F)F | 23.4 |
| C/N=C/COC(F)(F)F | 37.2 |
| CO[C@@H]1C[N@@]1C(F)(F)F | 54.9 |
| FC(F)(F)[C@@H]1CCON1 | 61.0 |